Reaction thermochemistry, computed (gas phase, 298.15 K, ±3 kJ/mol)

reaction,type,heat of reaction (kJ/mol),ΔG (kJ/mol)
COC(=O)C1CCCC(C(N)=O)O1 + O → CO + NC(=O)C1CCCC(C(=O)O)O1,hydrolysis of the C(=O)-O bond,21.4,16.4
COC(=O)C1CCCC(C(N)=O)O1 + C → COC(=O)C1CCCC(C)O1 + NC=O,exchange of groups with methane,39.0,29.1